**Calculated bonds broken and formed (gas phase, 298.15 K, bond dissociation enthalpies in kJ/mol, machine-learned potential, ±2 kJ/mol)**

C=CC(C)OC(C)=O + chloromethane, CCl -> methane, C + C=CC(CCl)OC(C)=O
Broken: H-C in C=CC(C)OC(C)=O 431, C-Cl in chloromethane, CCl 350
Formed: H-C in methane, C 438, C-Cl in C=CC(CCl)OC(C)=O 355
ΔH = 781 - 793 = -12 kJ/mol